Reaction enthalpies from bond strengths, calculated (gas phase, 298.15 K, bond dissociation enthalpies in kcal/mol, ±0.5 kcal/mol)

CC(C)C1CCCC1C#N + OO → CC(C)C1CCCC1O + N#CO
Broken: C-C in CC(C)C1CCCC1C#N 118.8, O-O in OO 50.1
Formed: C-O in CC(C)C1CCCC1O 93.2, C-O in N#CO 117.6
ΔH = 168.9 - 210.8 = -41.9 kcal/mol